Reaction thermochemistry, calculated (isolated molecules, 298.15 K, machine-learned potential, ±0.6 kcal/mol)

reaction,type,heat of reaction (kcal/mol),ΔG (kcal/mol)
C#Cc1ccc(O)cn1 + chlorine (ClCl) → C#Cc1ccc(O)c(Cl)n1 + hydrogen chloride (Cl),chlorination of the aromatic ring,-32.5,-31.8
C#Cc1ccc(O)cn1 + chlorine (ClCl) → C#Cc1ncc(O)cc1Cl + hydrogen chloride (Cl),chlorination of the aromatic ring,-26.9,-26.4
C#Cc1ccc(O)cn1 + hydrogen ([H][H]) → C=Cc1ccc(O)cn1,hydrogenation of the C#C bond to C=C,-43.7,-34.8
C#Cc1ccc(O)cn1 + nitric acid (O[N+](=O)[O-]) → C#Cc1cc([N+](=O)[O-])c(O)cn1 + water (O),nitration of the aromatic ring with nitric acid,-30.1,-28.3
C#Cc1ccc(O)cn1 + nitric acid (O[N+](=O)[O-]) → C#Cc1ccc(O)c([N+](=O)[O-])n1 + water (O),nitration of the aromatic ring with nitric acid,-31.9,-30.1
COC(=O)C1CCN(C)C(=O)C1 + water (O) → CN1CCC(C(=O)O)CC1=O + methanol (CO),hydrolysis of the C(=O)-O bond,5.1,4.0
COC(=O)C1CCN(C)C(=O)C1 + methane (C) → CC1CCN(C)C(=O)C1 + methyl formate (COC=O),exchange of groups with methane,8.0,6.2
COC(=O)C1CCN(C)C(=O)C1 + chlorine (ClCl) → COC(=O)C1CCN(C)C(=O)C1Cl + hydrogen chloride (Cl),chlorination of a saturated carbon,-26.3,-25.3
COC(=O)C1CCN(C)C(=O)C1 + chlorine (ClCl) → COC(=O)C1CC(=O)N(C)C(Cl)C1 + hydrogen chloride (Cl),chlorination of a saturated carbon,-33.4,-32.6
[N-]=[N+]=CC1CO1 + chlorine (ClCl) → [N-]=[N+]=CC1OC1Cl + hydrogen chloride (Cl),chlorination of a saturated carbon,-31.0,-30.4
[N-]=[N+]=CC1CO1 + chlorine (ClCl) → [N-]=[N+]=CC1(Cl)CO1 + hydrogen chloride (Cl),chlorination of a saturated carbon,-29.1,-28.4
[N-]=[N+]=CC1CO1 + water (O) → [N-]=[N+]=CC(O)CO,opening of the epoxide with water,-22.6,-12.0
[N-]=[N+]=CC1CO1 + water (O) → hydroxymethyloxirane (OCC1CO1) + nitrogen (N#N),exchange of diazo nitrogen for water,-58.3,-56.9
[N-]=[N+]=CC1CO1 + methane (C) → diazomethane (C=[N+]=[N-]) + methyloxirane (CC1CO1),exchange of groups with methane,2.4,1.4